Tautomers, computed (isolated molecules, 298.15 K, ±0.5 kcal/mol)

| tautomer A | tautomer B | ΔH (A to B) (kcal/mol) | ΔG (A to B) (kcal/mol) | B at equilibrium (%) |
| --- | --- | --- | --- | --- |
| CCc1cc(S)nc(C(N)=O)n1 | C=CC1=NC(C(N)=O)NC(=S)C1 | 19.0 | 19.5 | <1 |
| CCc1cc(S)nc(C(N)=O)n1 | CC=C1CC(=S)N=C(C(=N)O)N1 | 25.4 | 25.9 | <1 |
| CCc1cc(S)nc(C(N)=O)n1 | CC=C1CC(S)=NC(C(=N)O)=N1 | 33.2 | 33.7 | <1 |
| CCc1cc(S)nc(C(N)=O)n1 | CCc1cc(=S)nc(C(=N)O)[nH]1 | 13.6 | 14.4 | <1 |
| CCc1cc(SC)nc(CN)n1 | CC=C1C=C(SC)N=C(CN)N1 | 17.6 | 17.2 | <1 |
| CCc1cc(SC)nc(CN)n1 | CC=C1C=C(SC)NC(CN)=N1 | 19.8 | 19.6 | <1 |
| CCc1cc(SC)nc(S(C)(=O)=O)n1 | CC=C1C=C(SC)N=C(S(C)(=O)=O)N1 | 18.3 | 17.4 | <1 |
| CCc1cc(SC)nc(S(C)(=O)=O)n1 | CC=C1C=C(SC)NC(S(C)(=O)=O)=N1 | 19.4 | 18.7 | <1 |
| CCc1nc(C#N)cc(OC(C)=O)n1 | CC=C1N=C(OC(C)=O)C=C(C#N)N1 | 22.4 | 21.7 | <1 |
| CCc1nc(C#N)cc(OC(C)=O)n1 | C=C(O)Oc1cc(C#N)nc(CC)n1 | 20.1 | 21.2 | <1 |
| CCc1nc(C#N)cc(OC(C)=O)n1 | C=C(O)OC1=NC(=CC)NC(C#N)=C1 | 42.0 | 42.1 | <1 |